Isomers (computed, gas phase, 298.15 K):

C4H6BrF (±0.3 kcal/mol):

isomer,enthalpy above the lowest of these (kcal/mol)
FC[C@H]1C[C@@H]1Br,8.8
FCC/C=C\Br,1.1
F[C@H]1CC[C@@H]1Br,0.6
FC1(Br)CCC1,0.0
FC/C=C/CBr,1.0

C7H9Cl (±0.18 kcal/mol):

isomer,enthalpy above the lowest of these (kcal/mol)
C=CC/C=C/C=C\Cl,0.0
C=CC/C=C\C=C/Cl,1.4
C=CC/C=C/C=C/Cl,0.5
C=CC/C=C\C=C\Cl,1.7

C5H6BrNO (±0.18 kcal/mol):

isomer,enthalpy above the lowest of these (kcal/mol)
NC(=O)/C=C\C=C/Br,0.9
NC(=O)/C=C\C=C\Br,1.5
NC(=O)/C=C/C=C\Br,0.3
NC(=O)/C=C/C=C/Br,0.0

C14H18BrFN4O4 (±0.3 kcal/mol):

isomer,enthalpy above the lowest of these (kcal/mol)
COc1nc(C(C)=O)oc1/N=N/[C@H]1C[C@H](F)C[C@@](Br)(NC(C)=O)C1,2.9
COc1nc(C(C)=O)oc1/N=N/[C@H]1C[C@H](F)C[C@](Br)(NC(C)=O)C1,0.0
COc1nc(C(C)=O)oc1/N=N/[C@H]1C[C@@H](F)C[C@](Br)(NC(C)=O)C1,2.0
COc1nc(C(C)=O)oc1/N=N/[C@H]1C[C@@H](F)C[C@@](Br)(NC(C)=O)C1,1.5

C15H18N4O3S (±0.3 kcal/mol):

isomer,enthalpy above the lowest of these (kcal/mol)
CC[C@H](/C=C/c1ccc(C(C)C)c([N+](=O)[O-])c1)Sc1nnon1,0.0
CC[C@H](/C=C\c1ccc(C(C)C)c([N+](=O)[O-])c1)Sc1nnon1,2.4

C5H9ClO2S (±0.4 kcal/mol):

isomer,enthalpy above the lowest of these (kcal/mol)
C=CC[C@H](Cl)S(C)(=O)=O,23.6
O=C(CCO)SCCCl,0.0
C[S@](=O)/C=C/[C@H](O)CCl,33.3